Reaction energies, computed (gas phase, 298.15 K, ±0.03 eV)

reaction: ΔH (eV); Gibbs energy of reaction (eV); log10 K
CSC1CCN(OCCl)CC1 + Cl (hydrogen chloride) → CON1CCC(SC)CC1 + ClCl (chlorine): 1.413; 1.367; -23.1
CON1CCC(S(C)=O)CC1 + O (water) → CON1CCC(SC)CC1 + OO (hydrogen peroxide): 2.266; 2.196; -37.1
COc1cc(P(C)C)ccc1[N+](=O)[O-] + O (water) → COc1cccc(P(C)C)c1 + O[N+](=O)[O-] (nitric acid): 1.082; 1.020; -17.2
COc1cc(P(C)C)ccc1Cl + Cl (hydrogen chloride) → COc1cccc(P(C)C)c1 + ClCl (chlorine): 1.207; 1.185; -20.0
N#Cc1cccc(NCOCCl)c1 + Cl (hydrogen chloride) → COCNc1cccc(C#N)c1 + ClCl (chlorine): 1.411; 1.370; -23.2
COC(Cl)Nc1cccc(C#N)c1 + Cl (hydrogen chloride) → COCNc1cccc(C#N)c1 + ClCl (chlorine): 1.439; 1.406; -23.8